Deprotonation enthalpies (computed, isolated molecules, 298.15 K, machine-learned potential, ±0.02 eV)

Nc1cccc(NO)c1:

ion formed         atom  deprotonation enthalpy (eV)
Nc1cccc([N-]O)c1   N     15.509
Nc1cccc(N[O-])c1   O     15.645
[NH-]c1cccc(NO)c1  N     15.861

Nc1cccc(Oc2cccs2)c1:

ion formed               atom  deprotonation enthalpy (eV)
[NH-]c1cccc(Oc2cccs2)c1  N     15.623